Geometry and vibrations (computed, isolated molecules, Å, at the energy minimum)

Cc1cccc([P@](C)[C@H](C)O)c1C(C)C, C13H21OP

Vibrational wavenumbers, cm⁻¹: 39, 54, 74, 83, 105, 159, 174, 188, 210, 217, 222, 228, 239, 262, 267, 275, 290, 327, 355, 379, 386, 405, 434, 474, 486, 545, 566, 573, 621, 636, 723, 761, 770, 792, 865, 882, 901, 912, 918, 924, 933, 977, 992, 1016, 1025, 1058, 1069, 1077, 1115, 1131, 1148, 1164, 1178, 1212, 1246, 1267, 1279, 1297, 1309, 1323, 1354, 1382, 1400, 1405, 1415, 1418, 1425, 1449, 1472, 1485, 1490, 1492, 1493, 1496, 1498, 1510, 1511, 1520, 1523, 1616, 1627, 2996, 3036, 3038, 3038, 3044, 3049, 3056, 3104, 3110, 3113, 3124, 3124, 3127, 3131, 3133, 3139, 3154, 3171, 3192, 3213, 3780
Zero-point energy: 196.4 kcal/mol
Entropy at 298.15 K (vibrations below 60 cm^-1 counted as 60): 548.8 J/(mol K)
Rotational constants (GHz): 0.751, 0.422, 0.341

36
Cc1cccc([P@](C)[C@H](C)O)c1C(C)C C13H21OP
C 1.4027 2.3043 -2.2201
C 0.0643 -2.8290 2.7139
C -0.2381 3.0167 -0.5143
H 1.2406 3.3279 -2.5525
H -1.6369 3.6515 0.9829
H -2.2379 -0.4296 2.8907
H -3.4464 -0.5573 1.5837
H 2.4172 2.2436 -1.8256
H 2.6216 -0.3824 -0.5162
H -0.7907 -2.7747 3.3860
C 0.0759 0.6298 -0.7841
H 0.9584 -2.9756 3.3179
H -0.0602 -3.6845 2.0517
C 0.6805 -0.5825 -1.4781
H 2.5388 -1.6290 -1.7622
H 1.0651 -1.6206 1.2558
H 2.6413 0.0611 -2.2215
H -2.8892 -2.0064 2.4070
C 0.3890 1.9495 -1.1607
P -1.2777 -1.2959 0.7829
H 0.0095 4.0256 -0.8186
H 0.3722 -1.4532 -0.8993
C 0.1931 -1.5480 1.9162
C -1.4679 1.5141 0.8810
C -2.5796 -1.0266 2.0462
C -0.8638 0.4197 0.2551
C 0.0759 -0.7999 -2.8667
C -1.1613 2.8115 0.4961
H 0.4816 -1.7089 -3.3125
H -1.0056 -0.9099 -2.7941
H 0.3816 0.3351 2.3661
O 0.3852 -0.4964 2.8515
C 2.2096 -0.6239 -1.4967
H 1.3515 1.6586 -3.0912
H -2.1846 1.3590 1.6735
H 0.2844 0.0264 -3.5437

Cc1cccc([P@](C)[C@@H](C)O)c1C(C)C, C13H21OP

Vibrational wavenumbers, cm⁻¹: 26, 43, 65, 78, 110, 150, 164, 175, 191, 212, 221, 227, 236, 241, 246, 260, 281, 306, 349, 375, 384, 402, 421, 474, 505, 530, 535, 567, 620, 679, 712, 770, 770, 791, 856, 891, 903, 912, 919, 926, 928, 976, 992, 1023, 1027, 1059, 1069, 1080, 1118, 1132, 1146, 1147, 1182, 1208, 1242, 1274, 1278, 1296, 1299, 1323, 1363, 1384, 1397, 1402, 1416, 1419, 1420, 1449, 1469, 1475, 1488, 1489, 1490, 1501, 1504, 1505, 1506, 1513, 1521, 1613, 1629, 2980, 3031, 3032, 3033, 3037, 3042, 3093, 3100, 3101, 3103, 3117, 3122, 3123, 3127, 3128, 3129, 3136, 3172, 3181, 3200, 3792
Zero-point energy: 195.9 kcal/mol
Entropy at 298.15 K (vibrations below 60 cm^-1 counted as 60): 555.3 J/(mol K)
Rotational constants (GHz): 0.756, 0.412, 0.352

36
Cc1cccc([P@](C)[C@@H](C)O)c1C(C)C C13H21OP
C 0.1827 -0.3723 2.7018
H 3.1543 -2.2995 -0.8145
C 2.2482 -1.7203 -0.9254
H -1.7182 0.3540 -2.4526
C 1.8379 -0.8601 0.0780
C 1.4760 -1.8313 -2.0720
H -0.8770 2.5009 -0.4864
H 0.0155 -2.0270 -4.1310
C -0.2320 0.1880 4.0445
H 2.0749 2.4101 0.9618
O -0.7570 -1.3826 2.3637
H -0.3283 2.3699 -2.1624
C 0.3090 -1.0886 -2.2317
H 0.4630 0.9593 4.3750
C -0.4696 -1.2766 -3.5102
H -3.4313 0.7513 -0.8035
C 1.7850 1.7708 1.7946
C -0.1105 -0.2004 -1.2157
H 1.6442 2.4032 2.6706
H -2.3054 0.4705 0.5234
C -1.1338 2.1185 -1.4715
H -0.5173 -1.7306 1.4992
H 1.7807 -2.5059 -2.8616
H -1.4894 -1.6107 -3.3185
C -1.3787 0.6077 -1.4510
C -2.5238 0.2206 -0.5122
H -1.2299 0.6187 3.9781
H 2.4389 -0.7817 0.9738
H 2.5928 1.0671 1.9955
C 0.6685 -0.0979 -0.0422
H -2.0378 2.6307 -1.8033
H -0.2447 -0.6083 4.7875
H -0.5305 -0.3548 -4.0889
H 1.1882 -0.8044 2.7803
H -2.7250 -0.8498 -0.5679
P 0.1804 0.9616 1.3948

Cc1cccc(S(=O)(=O)N(C(C)C)[C@H]2COC[C@H](Cl)C2)n1, C14H21ClN2O3S

Vibrational wavenumbers, cm⁻¹: 17, 33, 43, 56, 66, 70, 86, 116, 132, 148, 178, 193, 203, 224, 237, 257, 262, 292, 295, 303, 319, 338, 367, 395, 421, 437, 446, 455, 475, 507, 544, 550, 561, 602, 606, 633, 692, 722, 750, 805, 825, 882, 886, 894, 905, 928, 934, 935, 954, 964, 987, 1003, 1014, 1024, 1064, 1067, 1083, 1088, 1109, 1137, 1151, 1157, 1162, 1167, 1176, 1206, 1212, 1229, 1239, 1260, 1281, 1286, 1306, 1318, 1336, 1348, 1354, 1371, 1387, 1394, 1405, 1411, 1416, 1417, 1426, 1440, 1442, 1483, 1485, 1487, 1491, 1494, 1498, 1501, 1509, 1516, 1519, 1610, 1636, 2977, 3035, 3040, 3044, 3048, 3049, 3093, 3101, 3104, 3105, 3109, 3120, 3125, 3128, 3129, 3132, 3140, 3144, 3191, 3206, 3228
Zero-point energy: 217.7 kcal/mol
Entropy at 298.15 K (vibrations below 60 cm^-1 counted as 60): 631.2 J/(mol K)
Rotational constants (GHz): 0.364, 0.199, 0.184

42
Cc1cccc(S(=O)(=O)N(C(C)C)[C@H]2COC[C@H](Cl)C2)n1 C14H21ClN2O3S
H -2.1005 -2.5320 -2.1856
C 3.2938 -0.1242 2.3321
H 3.5466 1.3852 -1.7637
H -2.6937 -1.0012 1.5996
H -4.0767 2.2491 2.0421
H 4.9182 0.8536 1.3174
Cl -2.3638 3.2490 0.0065
H 0.2368 -1.8064 -2.0495
H -3.0892 0.9802 2.8068
H 0.8388 0.5930 -2.0258
C -2.9289 -0.4723 0.6732
H -1.9814 0.6298 -0.8514
C -1.0052 1.0952 0.9746
H -0.8214 1.0313 -2.4808
H 1.5052 -1.1694 2.9851
H 3.6931 0.0364 3.3233
H -1.6220 2.7878 2.1717
O 0.5067 -3.0490 -0.1485
H -3.4278 -1.1552 -0.0106
H -1.6520 -1.6688 -3.6646
C 1.6468 -0.9636 0.8554
C -1.6587 0.0861 0.0354
H -0.6708 0.5860 1.8817
H 4.2107 -0.2220 -2.0165
C 4.1303 0.5911 -1.2980
H 5.1236 0.9747 -1.0784
C 3.4445 0.1094 -0.0562
C -0.0616 0.2507 -2.5305
H -2.6390 -0.8643 -2.4491
O -3.8335 0.5930 0.9229
C -3.3104 1.4993 1.8638
O -0.5430 -1.9181 1.8009
C -1.8139 -1.5640 -2.5923
C -2.0222 2.1491 1.3874
S 0.1330 -1.8582 0.5409
C -0.5432 -1.0605 -1.9246
N -0.7521 -0.9546 -0.4609
H 0.1717 0.0898 -3.5827
H -0.1402 1.5615 0.5028
N 2.2865 -0.5372 -0.2276
C 2.0870 -0.7913 2.1591
C 3.9781 0.3307 1.2150